# Tautomers (computed, gas phase, 298.15 K, ±1.7 kJ/mol)

tautomer A	tautomer B	ΔH (A to B) (kJ/mol)	ΔG (A to B) (kJ/mol)
N=c1cc(CN)nc[nH]1	NCc1cc(N)ncn1	-51	-52
N=c1cc(CN)[nH]cn1	NCc1cc(N)ncn1	-80	-80